Isomers, computed (gas phase, 298.15 K)

**C5H4F3NO5 (±0.2 kcal/mol)**

isomer: relative enthalpy (kcal/mol)
O=C1OC[C@@H]([N+](=O)[O-])[C@H]1OC(F)(F)F: 1.4
O=C1OC[C@@H]([N+](=O)[O-])[C@@H]1OC(F)(F)F: 0.0

**C11H17ClF2N2O2Si (±0.8 kcal/mol)**

CC[C@@H](C/C=N/O)[Si](C)(C)c1c(Cl)noc1C(F)F: 54.0
C[Si](C)(C)[C@@]1(Cl)C[C@@H]1C(F)(F)CO[C@@H](C#N)C(N)=O: 0.0

**C11H17N5O3S (±0.9 kcal/mol)**

NC[C@@H]1[C@H]2[C@@H](NS(=O)(=O)c3cn[nH]c3)C[C@]21C/C=N\O: 60.3
C(=N/OCCO[C@@H]1CC[C@@H]2SCO[C@@H]2C1)/n1cnnn1: 56.2
C#C[C@@]1([C@@H](O)n2ncnn2)CCC[C@H](S(N)(=O)=O)CC1: 31.5
NS(=O)(=O)[C@@H]1C[C@@H](/C=N/c2cnncn2)C[C@H]1CCO: 0.0

**C10H19NO (±0.5 kcal/mol)**

CO[C@@]12CCCC[C@@H](CN)[C@@H]1C2: 45.0
C=C[C@@H]1CCN[C@@]1(O)C(C)(C)C: 25.8
OCC[C@@H]1CCC[C@@H]2NCC[C@@H]12: 19.9
CC[C@@H]1CC[C@@]2(O)NCCC[C@@H]12: 8.8
CC(=O)N[C@@H]1CCC[C@@H](C)CC1: 0.0

**C11H13NO3S (±0.3 kcal/mol)**

C[S@@](=O)/C(O)=C\C(=O)Cc1ccc(N)cc1: 0.4
C[S@@](=O)/C(O)=C/C(=O)Cc1ccc(N)cc1: 0.0

**C8H12O2S (±0.2 kcal/mol)**

COC(=O)[C@@H]1CCC=C[C@H]1S: 0.2
COC(=O)[C@@H]1CCC=C[C@@H]1S: 0.0